Calculated reaction energies (isolated molecules, 298.15 K, ±0.03 eV)

reaction: heat of reaction (eV) | Gibbs energy of reaction (eV) | log10 K
- CN(C)c1csc(S)n1 + chlorine (ClCl) = CN(CCl)c1csc(S)n1 + hydrogen chloride (Cl): -1.444 | -1.410 | 23.8
- CN(C)c1csc(S)n1 + chlorine (ClCl) = CN(C)c1nc(S)sc1Cl + hydrogen chloride (Cl): -0.936 | -0.923 | 15.6
- CN(C)c1csc(S)n1 + nitric acid (O[N+](=O)[O-]) = CN(C)c1nc(S)sc1[N+](=O)[O-] + water (O): -1.064 | -0.995 | 16.8